# Isomers (calculated, isolated molecules, 298.15 K)

## C3H2Cl2N2 (±0.3 kcal/mol)

| isomer | ΔH relative to the lowest isomer listed (kcal/mol) |
| --- | --- |
| Clc1c[nH]c(Cl)n1 | 0.0 |
| Clc1cc(Cl)[nH]n1 | 11.8 |

## C12H19N (±0.2 kcal/mol)

| isomer | ΔH relative to the lowest isomer listed (kcal/mol) |
| --- | --- |
| C#CC[C@@H](C=C)N/C=C/C(C)(C)C | 0.0 |
| C#CC[C@@H](C=C)N/C=C\C(C)(C)C | 1.9 |

## C8H8BNO4 (±0.6 kcal/mol)

| isomer | ΔH relative to the lowest isomer listed (kcal/mol) |
| --- | --- |
| Nc1ccc(C(=O)C(=O)B(O)O)cc1 | 0.0 |
| O=C(CC(=O)c1ccncc1)B(O)O | 6.6 |
| O=[N+]([O-])c1ccc(/C=C/B(O)O)cc1 | 61.9 |
| O=C(O)CBc1ccc([N+](=O)[O-])cc1 | 119.7 |

## C12H11F3O2 (±0.3 kcal/mol)

| isomer | ΔH relative to the lowest isomer listed (kcal/mol) |
| --- | --- |
| CC(=O)/C=C\[C@@H](O)c1ccc(C(F)(F)F)cc1 | 0.0 |
| CC(=O)/C=C/[C@@H](O)c1ccc(C(F)(F)F)cc1 | 0.4 |

## C11H16N2O3 (±0.3 kcal/mol)

| isomer | ΔH relative to the lowest isomer listed (kcal/mol) |
| --- | --- |
| C=C[C@@H]1[C@H]2CC[C@@H](C(=O)NC(=O)OC)N[C@@H]12 | 0.0 |
| C=C[C@@H]1[C@@H]2CC[C@@H](C(=O)NC(=O)OC)N[C@H]12 | 0.1 |
| C=C[C@@H]1[C@@H]2CC[C@H](C(=O)NC(=O)OC)N[C@H]12 | 1.3 |

## C6H7NOS (±0.19 kcal/mol)

| isomer | ΔH relative to the lowest isomer listed (kcal/mol) |
| --- | --- |
| C#CC[C@@H]1C(=O)N[C@H]1S | 0.0 |
| C#CC[C@@H]1C(=O)N[C@@H]1S | 0.9 |